**Conformers (calculated, isolated molecules, atoms numbered as in the SMILES, hydrogens last, ±0.1 kcal/mol)**

CC(C)(C)[C@@H]1CSCC[C@@H](/C=N\O)[C@@H]1NN

conformer: shape | ΔE (kcal/mol)
1: C1-C2-C5-C6 175°; C9-C10-C11-N12 -157°; C11-N12-O13-H35 178°; C10-C14-N15-N16 59°; C14-N15-N16-H38 83° | 0.00
2: C1-C2-C5-C6 48°; C9-C10-C11-N12 -135°; C11-N12-O13-H35 176°; C10-C14-N15-N16 -60°; C14-N15-N16-H38 -154°; hydrogen bond N16-H···O13 2.21 Å | 0.42
3: C1-C2-C5-C6 51°; C9-C10-C11-N12 -161°; C11-N12-O13-H35 177°; C10-C14-N15-N16 53°; C14-N15-N16-H38 168° | 1.62
4: C1-C2-C5-C6 54°; C9-C10-C11-N12 -76°; C11-N12-O13-H35 -178°; C10-C14-N15-N16 70°; C14-N15-N16-H38 85° | 2.43
5: C1-C2-C5-C6 -76°; C9-C10-C11-N12 -114°; C11-N12-O13-H35 179°; C10-C14-N15-N16 175°; C14-N15-N16-H38 92° | 4.13

CC(C)(C)[C@@H]1Cc2ccccc2[C@@H](C(=O)Oc2ccncc2)CN1

1: C1-C2-C5-C6 53°; C12-C13-C14-O15 107°; C13-C14-O16-C17 174°; C14-O16-C17-C18 -36° | 0.00
2: C1-C2-C5-C6 53°; C12-C13-C14-O15 161°; C13-C14-O16-C17 177°; C14-O16-C17-C18 134° | 0.18
3: C1-C2-C5-C6 174°; C12-C13-C14-O15 97°; C13-C14-O16-C17 178°; C14-O16-C17-C18 -74° | 0.35
4: C1-C2-C5-C6 174°; C12-C13-C14-O15 -96°; C13-C14-O16-C17 -179°; C14-O16-C17-C18 -55° | 0.86
5: C1-C2-C5-C6 -177°; C12-C13-C14-O15 103°; C13-C14-O16-C17 174°; C14-O16-C17-C18 146° | 0.90

CC(C)(C)[C@@H]1N[C@H](C(=O)NC2CCCC2)[C@@H](S(N)(=O)=O)S1

1: C1-C2-C5-N6 54°; N6-C7-C8-O9 -20°; C7-C8-N10-C11 170°; C8-N10-C11-C12 176°; C7-C16-S17-N18 177°; hydrogen bond N10-H···O19 2.18 Å | 0.00
2: C1-C2-C5-N6 53°; N6-C7-C8-O9 -23°; C7-C8-N10-C11 172°; C8-N10-C11-C12 157°; C7-C16-S17-N18 67°; hydrogen bond N10-H···O19 2.10 Å | 0.69
3: C1-C2-C5-N6 -68°; N6-C7-C8-O9 -19°; C7-C8-N10-C11 173°; C8-N10-C11-C12 -74°; C7-C16-S17-N18 -179°; hydrogen bond N10-H···O19 2.17 Å | 0.94
4: C1-C2-C5-N6 -69°; N6-C7-C8-O9 -160°; C7-C8-N10-C11 177°; C8-N10-C11-C12 167°; C7-C16-S17-N18 -82°; hydrogen bond N18-H···O9 1.94 Å | 3.65
5: C1-C2-C5-N6 175°; N6-C7-C8-O9 -162°; C7-C8-N10-C11 175°; C8-N10-C11-C12 169°; C7-C16-S17-N18 -93°; hydrogen bond N18-H···O9 2.00 Å | 5.55

CC(C)(C)[C@@H]1N[C@H](C(=O)NC2CCCC2)[C@H](S(N)(=O)=O)S1

1: C1-C2-C5-N6 177°; N6-C7-C8-O9 -162°; C7-C8-N10-C11 -178°; C8-N10-C11-C12 68°; C7-C16-S17-N18 89°; hydrogen bond N6-H···O20 2.17 Å; hydrogen bond N18-H···O9 1.91 Å | 0.00
2: C1-C2-C5-N6 176°; N6-C7-C8-O9 -159°; C7-C8-N10-C11 -177°; C8-N10-C11-C12 -168°; C7-C16-S17-N18 96°; hydrogen bond N6-H···O20 2.20 Å; hydrogen bond N18-H···O9 1.98 Å | 1.22
3: C1-C2-C5-N6 176°; N6-C7-C8-O9 175°; C7-C8-N10-C11 -176°; C8-N10-C11-C12 -175°; C7-C16-S17-N18 -164°; hydrogen bond N6-H···O19 2.10 Å | 4.14
4: C1-C2-C5-N6 -65°; N6-C7-C8-O9 -32°; C7-C8-N10-C11 167°; C8-N10-C11-C12 89°; C7-C16-S17-N18 -53°; hydrogen bond N18-H···O9 2.12 Å | 4.57
5: C1-C2-C5-N6 58°; N6-C7-C8-O9 -24°; C7-C8-N10-C11 173°; C8-N10-C11-C12 -80°; C7-C16-S17-N18 -174° | 7.21